**Calculated deprotonation enthalpies (gas phase, 298.15 K, machine-learned potential, ±3 kJ/mol)**

**CC(C)N1CCNC1**

{"ion_formed": "CC(C)N1CC[N-]C1", "atom": "N", "deprotonation_enthalpy_kj_per_mol": 1623}

**CC(C)N1CCOC1Nc1nc2csnc2nc1C=NO**

{"ion_formed": "CC(C)N1CCOC1Nc1nc2csnc2nc1C=N[O-]", "atom": "O", "deprotonation_enthalpy_kj_per_mol": 1392}
{"ion_formed": "CC(C)N1CCOC1[N-]c1nc2csnc2nc1C=NO", "atom": "N", "deprotonation_enthalpy_kj_per_mol": 1412}

**CC(C)N1CSCC1(C=CC(C)(C)CCO)Oc1nncc(Cl)n1**

{"ion_formed": "CC(C)N1CSCC1(C=CC(C)(C)CC[O-])Oc1nncc(Cl)n1", "atom": "O", "deprotonation_enthalpy_kj_per_mol": 1498}

**CC(C)N1c2ccc(OC(F)(F)F)c(F)c2CSC1NO**

{"ion_formed": "CC(C)N1c2ccc(OC(F)(F)F)c(F)c2CSC1N[O-]", "atom": "O", "deprotonation_enthalpy_kj_per_mol": 1496}

**CC(C)NC(=O)C1CC1C(C)(C)C**

{"ion_formed": "CC(C)[N-]C(=O)C1CC1C(C)(C)C", "atom": "N", "deprotonation_enthalpy_kj_per_mol": 1495}
{"ion_formed": "CC(C)NC(=O)[C-]1CC1C(C)(C)C", "atom": "C", "deprotonation_enthalpy_kj_per_mol": 1599}

**CC(C)NC(=O)c1cc2ccncc2cc1NO**

{"ion_formed": "CC(C)NC(=O)c1cc2ccncc2cc1[N-]O", "atom": "N", "deprotonation_enthalpy_kj_per_mol": 1403}
{"ion_formed": "CC(C)[N-]C(=O)c1cc2ccncc2cc1NO", "atom": "N", "deprotonation_enthalpy_kj_per_mol": 1428}
{"ion_formed": "CC(C)NC(=O)c1cc2ccncc2cc1N[O-]", "atom": "O", "deprotonation_enthalpy_kj_per_mol": 1459}